A distorted molecule: calculated positions (Å), relaxed positions (Å), forces (meV/Å, ±9) and work on the way back, half of force times distance (meV); atoms in the order of the SMILES, hydrogens last

CC/C=C/C=C\C=C\[C@@H]1CO1

{"atoms": ["C", "C", "C", "C", "C", "C", "C", "C", "C", "C", "O", "H", "H", "H", "H", "H", "H", "H", "H", "H", "H", "H", "H", "H", "H"],
 "positions": [[0.602, -3.072, -2.167], [1.554, -3.429, -1.141], [1.718, -2.543, 0.009], [1.015, -1.426, 0.193], [1.153, -0.513, 1.443], [0.584, 0.632, 1.75], [-0.514, 1.272, 0.81], [-0.997, 2.392, 1.08], [-2.086, 3.011, 0.229], [-2.207, 4.426, 0.143], [-3.165, 3.673, 0.861], [0.948, -2.073, -2.61], [-0.412, -2.979, -1.735], [0.566, -3.785, -3.031], [2.593, -3.555, -1.476], [1.272, -4.491, -0.768], [2.456, -2.833, 0.842], [0.221, -1.142, -0.467], [1.915, -0.93, 2.192], [0.77, 1.093, 2.554], [-0.677, 0.778, -0.097], [-0.784, 2.958, 1.93], [-2.353, 2.402, -0.671], [-1.595, 5.074, 0.859], [-2.631, 5.009, -0.736]],
 "relaxed_positions": [[0.594, -3.061, -2.156], [1.588, -3.478, -1.083], [1.698, -2.543, 0.081], [1.011, -1.402, 0.244], [1.182, -0.548, 1.404], [0.536, 0.613, 1.643], [-0.455, 1.228, 0.786], [-1.047, 2.398, 1.073], [-2.038, 3.035, 0.197], [-2.208, 4.491, 0.179], [-3.151, 3.665, 0.857], [0.86, -2.096, -2.586], [-0.414, -2.984, -1.75], [0.575, -3.793, -2.961], [2.58, -3.591, -1.527], [1.326, -4.47, -0.705], [2.403, -2.829, 0.856], [0.302, -1.097, -0.514], [1.9, -0.889, 2.141], [0.769, 1.148, 2.557], [-0.732, 0.722, -0.132], [-0.805, 2.926, 1.989], [-2.313, 2.483, -0.694], [-1.585, 5.098, 0.824], [-2.577, 4.972, -0.718]],
 "forces": [[-843.0, 1839.0, -2627.0], [1672.0, -3561.0, 1686.0], [417.0, 458.0, 2315.0], [-332.0, 1916.0, 2438.0], [2395.0, -3430.0, -503.0], [-4170.0, -1737.0, -7933.0], [5304.0, -5245.0, 1682.0], [-4388.0, 4885.0, -491.0], [1168.0, -2025.0, -1094.0], [-24.0, 3856.0, 222.0], [-462.0, -523.0, 426.0], [-933.0, -1115.0, 447.0], [435.0, 112.0, -424.0], [61.0, 482.0, 946.0], [-274.0, -197.0, -634.0], [550.0, 1473.0, -246.0], [-1000.0, 352.0, -1509.0], [-94.0, 41.0, -527.0], [-1059.0, 604.0, -1084.0], [1411.0, 3411.0, 5995.0], [-592.0, -780.0, -1074.0], [500.0, 647.0, 1431.0], [87.0, 533.0, 846.0], [-592.0, -917.0, -1281.0], [762.0, -1078.0, 991.0]],
 "work": [[-1.0], [165.0], [79.0], [86.0], [105.0], [541.0], [252.0], [126.0], [21.0], [129.0], [-2.0], [59.0], [2.0], [31.0], [21.0], [23.0], [17.0], [9.0], [48.0], [102.0], [57.0], [27.0], [14.0], [8.0], [49.0]]}

Sum of the work: 1969 meV. Energy above the relaxed shape: 1917 meV